## Conformers (calculated, gas phase, atoms numbered as in the SMILES, hydrogens last, from a machine-learned potential, ±0.4 kJ/mol)

### NC(=O)[C@@H]1CCN(Cc2ccccc2)C(=O)C1

| conformer | shape | energy above the lowest (kJ/mol) |
| --- | --- | --- |
| 1 | H18-N1-C2-O3 174°; N1-C2-C4-C5 128°; C6-N7-C8-C9 78°; N7-C8-C9-C10 64° | 0.0 |
| 2 | H18-N1-C2-O3 4°; N1-C2-C4-C5 -127°; C6-N7-C8-C9 68°; N7-C8-C9-C10 67° | 0.4 |
| 3 | H18-N1-C2-O3 5°; N1-C2-C4-C5 -121°; C6-N7-C8-C9 71°; N7-C8-C9-C10 74° | 0.4 |
| 4 | H18-N1-C2-O3 172°; N1-C2-C4-C5 -76°; C6-N7-C8-C9 -62°; N7-C8-C9-C10 -46° | 1.5 |
| 5 | H18-N1-C2-O3 7°; N1-C2-C4-C5 -83°; C6-N7-C8-C9 80°; N7-C8-C9-C10 -112° | 4.5 |

### NC(=O)[C@@H]1CCN(S)C(=O)C1

| conformer | shape | energy above the lowest (kJ/mol) |
| --- | --- | --- |
| 1 | H12-N1-C2-O3 176°; N1-C2-C4-C5 125°; C6-N7-S8-H19 -161° | 0.0 |
| 2 | H12-N1-C2-O3 2°; N1-C2-C4-C5 -123°; C6-N7-S8-H19 165° | 1.2 |
| 3 | H12-N1-C2-O3 -6°; N1-C2-C4-C5 59°; C6-N7-S8-H19 164° | 10.1 |

### NC(=O)[C@@H]1CCNC(=O)C1

| conformer | shape | energy above the lowest (kJ/mol) |
| --- | --- | --- |
| 1 | H11-N1-C2-O3 177°; N1-C2-C4-C5 124° | 0.0 |
| 2 | H11-N1-C2-O3 4°; N1-C2-C4-C5 -126° | 2.0 |
| 3 | H11-N1-C2-O3 -172°; N1-C2-C4-C5 58° | 10.0 |

### NC(=O)N1CC[C@@H](Br)CC1=O

| conformer | shape | energy above the lowest (kJ/mol) |
| --- | --- | --- |
| 1 | H12-N1-C2-O3 -5°; N1-C2-N4-C5 180°; hydrogen bond N1-H···O11 1.82 Å | 0.0 |
| 2 | H12-N1-C2-O3 175°; N1-C2-N4-C5 -180°; hydrogen bond N1-H···O11 1.82 Å | 0.2 |
| 3 | H12-N1-C2-O3 1°; N1-C2-N4-C5 179°; hydrogen bond N1-H···O11 1.85 Å | 5.2 |

### NC(=O)N1CC[C@@H](C(F)(F)F)CC1=O

| conformer | shape | energy above the lowest (kJ/mol) |
| --- | --- | --- |
| 1 | H15-N1-C2-O3 175°; N1-C2-N4-C5 -179°; C6-C7-C8-F9 -61°; hydrogen bond N1-H···O14 1.82 Å | 0.0 |
| 2 | H15-N1-C2-O3 -178°; N1-C2-N4-C5 179°; C6-C7-C8-F9 -55°; hydrogen bond N1-H···O14 1.85 Å | 3.4 |
| 3 | H15-N1-C2-O3 -4°; N1-C2-N4-C5 -180°; C6-C7-C8-F9 -49°; hydrogen bond N1-H···O14 1.82 Å | 5.4 |

### NC(=O)N1CC[C@@H](Cc2ccccc2)CC1=O

| conformer | shape | energy above the lowest (kJ/mol) |
| --- | --- | --- |
| 1 | H18-N1-C2-O3 4°; N1-C2-N4-C5 -178°; C6-C7-C8-C9 -65°; C7-C8-C9-C10 103°; hydrogen bond N1-H···O17 1.81 Å | 0.0 |
| 2 | H18-N1-C2-O3 5°; N1-C2-N4-C5 -178°; C6-C7-C8-C9 -178°; C7-C8-C9-C10 -103°; hydrogen bond N1-H···O17 1.81 Å | 0.7 |
| 3 | H18-N1-C2-O3 6°; N1-C2-N4-C5 -178°; C6-C7-C8-C9 59°; C7-C8-C9-C10 91°; hydrogen bond N1-H···O17 1.81 Å | 2.3 |
| 4 | H18-N1-C2-O3 -174°; N1-C2-N4-C5 177°; C6-C7-C8-C9 -60°; C7-C8-C9-C10 110°; hydrogen bond N1-H···O17 1.81 Å | 2.4 |